Calculated geometry and vibrations of Nc1ccc(CSCc2cccs2)cc1, C12H13NS2 (isolated molecules, Å, at the energy minimum):

28
Nc1ccc(CSCc2cccs2)cc1 C12H13NS2
H -1.552 -0.527 1.000
C -2.178 0.361 0.913
C -0.201 1.533 2.046
H 2.945 -0.907 -0.128
C 0.411 -2.724 -1.443
C 0.243 2.834 2.416
H -1.463 -1.929 -2.096
H 2.428 -4.310 -1.169
H -3.086 0.194 1.493
S -2.013 3.148 1.253
H 0.351 0.624 2.230
H 1.174 3.037 2.921
H -0.721 1.694 -1.308
C 1.665 -2.454 -0.886
H 0.146 -3.745 -1.688
C 1.069 -0.113 -0.806
C 1.982 -1.134 -0.567
N 2.551 -3.494 -0.593
H 1.331 0.904 -0.546
H -1.404 0.819 -2.678
C -1.150 0.741 -1.620
C -1.415 1.541 1.416
C -0.644 3.804 2.050
C -0.178 -0.375 -1.367
S -2.751 0.523 -0.796
C -0.492 -1.699 -1.678
H -0.563 4.868 2.194
H 3.517 -3.214 -0.564

Frequencies (harmonic, cm-1): 22, 27, 50, 60, 86, 137, 174, 230, 278, 301, 306, 331, 361, 401, 417, 486, 489, 533, 569, 607, 640, 648, 657, 699, 710, 743, 759, 770, 791, 829, 835, 840, 854, 860, 871, 912, 931, 959, 973, 1034, 1059, 1092, 1097, 1143, 1152, 1180, 1198, 1214, 1229, 1255, 1277, 1290, 1305, 1341, 1357, 1391, 1459, 1463, 1476, 1481, 1558, 1576, 1633, 1657, 1674, 3047, 3049, 3100, 3102, 3167, 3168, 3183, 3186, 3205, 3222, 3252, 3564, 3665
Zero-point energy: 139.6 kcal/mol
Entropy at 298.15 K (vibrations below 60 cm^-1 counted as 60): 503.6 J/(mol K)
Rotational constants (GHz): 0.893, 0.293, 0.241